Computed geometry (gas phase, Å, at the energy minimum)

20
C8H7N3O2
C -1.9511 -0.0218 -2.7189
C -1.2283 0.5833 -0.3197
C 2.8924 -0.8767 1.8931
H 0.8284 2.3716 1.1977
N 0.1639 -1.3324 -0.4535
C 0.7968 1.5006 1.8482
O -1.4707 1.7082 0.0271
H -0.9662 -0.4017 -2.9911
C 1.2725 -1.7371 0.1163
C 0.8326 0.2458 1.0565
H -2.7234 -0.5530 -3.2660
H 1.6511 1.5170 2.5203
N 3.8342 -0.9416 2.5645
C -2.1546 -0.2112 -1.2502
C 1.7369 -0.7911 1.0730
H -1.9802 1.0419 -2.9562
H -0.1209 1.5641 2.4292
H 1.7168 -2.6790 -0.1555
N -0.1021 -0.1224 0.1245
O -3.0282 -0.8647 -0.7392

Structure: CC(=O)C(=O)n1ncc(C#N)c1C